Computed geometry and vibrations (isolated molecules, Å, at the energy minimum)

COC(=O)[C@]1(NO)[C@H](N)CC[C@@H]1C(=O)O[C@@H]1C[C@H](Cl)OCCN1, C13H22ClN3O6:

Vibrational wavenumbers, cm⁻¹: 16, 34, 39, 67, 78, 83, 86, 113, 121, 133, 153, 169, 171, 178, 201, 214, 227, 252, 264, 277, 309, 313, 320, 334, 339, 368, 380, 415, 428, 454, 488, 517, 526, 545, 563, 590, 611, 618, 628, 710, 726, 780, 788, 811, 813, 824, 846, 897, 912, 916, 917, 941, 961, 968, 995, 1017, 1026, 1032, 1049, 1059, 1073, 1087, 1101, 1112, 1128, 1136, 1149, 1180, 1184, 1186, 1198, 1215, 1223, 1230, 1239, 1256, 1269, 1282, 1289, 1306, 1309, 1321, 1325, 1339, 1344, 1364, 1374, 1389, 1394, 1399, 1409, 1419, 1424, 1454, 1476, 1480, 1482, 1495, 1498, 1506, 1509, 1516, 1518, 1572, 1645, 1783, 1787, 3041, 3048, 3050, 3060, 3063, 3066, 3069, 3081, 3087, 3102, 3110, 3115, 3133, 3136, 3152, 3154, 3176, 3499, 3508, 3509, 3590, 3637
Zero-point energy: 983.2 kJ/mol
Entropy at 298.15 K (vibrations below 60 cm^-1 counted as 60): 660.3 J/(mol K)
Rotational constants (GHz): 0.457, 0.140, 0.128

45
COC(=O)[C@]1(NO)[C@H](N)CC[C@@H]1C(=O)O[C@@H]1C[C@H](Cl)OCCN1
C 1.649 -2.536 -0.570
O 0.487 -1.695 -0.516
C -0.244 -1.681 -1.635
O 0.059 -2.280 -2.637
C -1.483 -0.799 -1.471
N -2.226 -1.140 -0.266
O -2.318 -2.580 -0.215
C -2.405 -0.891 -2.698
N -2.810 -2.257 -3.004
C -1.695 -0.067 -3.782
C -0.863 0.979 -3.008
C -1.120 0.700 -1.519
C 0.014 1.121 -0.617
O 1.121 1.430 -0.978
O -0.380 1.129 0.669
C 0.618 1.534 1.626
C 1.578 0.366 1.852
C 2.927 0.830 2.378
Cl 3.752 -0.619 3.119
O 2.906 1.891 3.254
C 1.910 1.863 4.276
C 0.660 2.595 3.813
N -0.131 1.933 2.786
H 1.353 -3.559 -0.779
H 2.327 -2.186 -1.344
H 2.109 -2.462 0.409
H -1.644 -0.938 0.540
H -2.865 -2.773 -0.994
H -3.306 -0.361 -2.383
H -3.566 -2.254 -3.675
H -2.030 -2.756 -3.414
H -2.417 0.392 -4.456
H -1.049 -0.716 -4.369
H -1.130 2.003 -3.257
H 0.200 0.865 -3.212
H -2.014 1.218 -1.167
H 1.149 2.401 1.232
H 1.115 -0.341 2.542
H 1.756 -0.156 0.916
H 3.584 1.129 1.568
H 1.697 0.833 4.573
H 2.347 2.378 5.129
H 0.965 3.573 3.437
H 0.008 2.764 4.671
H -0.596 1.121 3.174

COC(=O)C1(NO)CC1, C5H9NO3:

Vibrational wavenumbers, cm⁻¹: 71, 126, 140, 159, 179, 252, 289, 328, 368, 446, 521, 573, 614, 773, 792, 816, 866, 906, 969, 985, 1024, 1030, 1064, 1088, 1109, 1186, 1204, 1208, 1235, 1346, 1386, 1416, 1456, 1481, 1495, 1497, 1504, 1509, 1759, 3069, 3154, 3164, 3167, 3184, 3260, 3271, 3474, 3693
Zero-point energy: 386.4 kJ/mol
Entropy at 298.15 K (vibrations below 60 cm^-1 counted as 60): 393.3 J/(mol K)
Rotational constants (GHz): 2.519, 1.372, 1.003

18
COC(=O)C1(NO)CC1
C 0.734 2.151 -1.620
O 0.213 1.408 -0.510
C 0.434 0.091 -0.568
O 1.036 -0.445 -1.473
C -0.140 -0.661 0.577
N 0.104 -2.070 0.590
O -0.463 -2.683 -0.567
C -0.216 -0.010 1.938
C -1.464 -0.222 1.150
H 1.811 2.030 -1.682
H 0.472 3.184 -1.423
H 0.281 1.808 -2.546
H 1.104 -2.237 0.530
H -0.012 -2.267 -1.315
H 0.170 0.994 2.019
H -0.023 -0.674 2.766
H -2.112 -1.035 1.433
H -1.929 0.641 0.701

COC(=O)[C@]1(NO)CC[C@H](N[C@H](/C=N/O)[C@H]2[C@H]3CCN[C@H]32)N1, C13H23N5O4:

Vibrational wavenumbers, cm⁻¹: 28, 38, 56, 70, 73, 80, 89, 108, 127, 138, 155, 159, 166, 190, 215, 220, 246, 262, 271, 308, 339, 348, 380, 391, 396, 413, 446, 472, 513, 526, 564, 571, 620, 636, 656, 690, 706, 740, 766, 770, 781, 807, 824, 832, 849, 856, 875, 919, 926, 939, 952, 959, 963, 983, 987, 1001, 1016, 1033, 1038, 1046, 1055, 1070, 1082, 1097, 1123, 1136, 1140, 1163, 1168, 1186, 1187, 1217, 1222, 1224, 1230, 1245, 1263, 1268, 1277, 1288, 1297, 1312, 1318, 1327, 1333, 1347, 1365, 1371, 1382, 1408, 1420, 1428, 1439, 1443, 1463, 1479, 1486, 1496, 1501, 1504, 1508, 1512, 1520, 1569, 1705, 1799, 3010, 3033, 3042, 3047, 3050, 3062, 3068, 3096, 3110, 3116, 3122, 3126, 3128, 3153, 3180, 3182, 3192, 3487, 3524, 3538, 3550, 3556, 3846
Zero-point energy: 1005.6 kJ/mol
Entropy at 298.15 K (vibrations below 60 cm^-1 counted as 60): 639.3 J/(mol K)
Rotational constants (GHz): 0.419, 0.184, 0.155

45
COC(=O)[C@]1(NO)CC[C@H](N[C@H](/C=N/O)[C@H]2[C@H]3CCN[C@H]32)N1
C -4.307 2.477 -0.006
O -2.963 1.999 -0.150
C -2.032 2.824 0.346
O -2.278 3.893 0.839
C -0.609 2.311 0.176
N 0.121 2.452 1.436
O -0.652 1.829 2.467
C 0.152 3.133 -0.912
C 0.674 2.070 -1.884
C 0.697 0.814 -1.017
N 0.871 -0.409 -1.730
C 1.168 -1.586 -0.935
C 1.584 -2.729 -1.815
N 1.317 -2.713 -3.057
O 1.724 -3.912 -3.665
C 0.050 -2.119 -0.048
C 0.312 -2.978 1.176
C 1.691 -2.933 1.821
C 1.666 -1.626 2.636
N 0.658 -0.749 2.014
C -0.286 -1.602 1.321
N -0.530 0.916 -0.202
H -4.939 1.701 -0.421
H -4.532 2.639 1.045
H -4.433 3.411 -0.547
H 0.091 3.434 1.695
H -0.250 0.943 2.528
H -0.495 3.868 -1.385
H 0.974 3.669 -0.437
H 1.648 2.309 -2.304
H -0.027 1.915 -2.708
H 1.541 0.909 -0.325
H 0.162 -0.581 -2.429
H 2.028 -1.326 -0.310
H 2.048 -3.600 -1.356
H 1.509 -3.760 -4.587
H -0.814 -2.429 -0.626
H -0.293 -3.862 1.310
H 2.498 -2.931 1.086
H 1.846 -3.801 2.460
H 2.629 -1.119 2.681
H 1.354 -1.843 3.658
H 1.091 -0.108 1.363
H -1.329 -1.459 1.562
H -1.333 0.659 -0.764

COC(=O)[C@]1(NO)CC[C@H](N[C@H](/C=N/O)[C@H]2[C@@H]3CCN[C@@H]32)N1, C13H23N5O4:

Vibrational wavenumbers, cm⁻¹: 13, 19, 35, 44, 52, 59, 94, 112, 126, 140, 152, 159, 169, 197, 228, 238, 246, 268, 279, 296, 332, 342, 349, 382, 388, 390, 418, 441, 459, 471, 550, 562, 620, 638, 646, 684, 691, 729, 781, 788, 817, 831, 838, 858, 864, 874, 879, 893, 913, 927, 937, 963, 978, 984, 991, 1012, 1016, 1033, 1034, 1046, 1058, 1073, 1081, 1103, 1108, 1134, 1140, 1164, 1169, 1185, 1200, 1209, 1213, 1214, 1224, 1235, 1240, 1246, 1273, 1289, 1295, 1307, 1320, 1331, 1334, 1339, 1350, 1362, 1370, 1389, 1415, 1432, 1436, 1448, 1468, 1480, 1490, 1496, 1498, 1505, 1509, 1536, 1538, 1544, 1704, 1783, 2975, 2999, 3036, 3054, 3055, 3065, 3069, 3087, 3102, 3115, 3126, 3130, 3141, 3148, 3180, 3194, 3199, 3500, 3527, 3540, 3542, 3776, 3844
Zero-point energy: 1004.4 kJ/mol
Entropy at 298.15 K (vibrations below 60 cm^-1 counted as 60): 646.5 J/(mol K)
Rotational constants (GHz): 0.437, 0.155, 0.142

45
COC(=O)[C@]1(NO)CC[C@H](N[C@H](/C=N/O)[C@H]2[C@@H]3CCN[C@@H]32)N1
C 2.727 3.217 1.445
O 2.181 1.909 1.656
C 1.502 1.770 2.799
O 1.388 2.651 3.616
C 0.871 0.383 2.907
N 0.535 0.182 4.315
O -0.593 1.007 4.645
C 1.812 -0.760 2.471
C 1.201 -1.289 1.177
C -0.283 -0.991 1.343
N -1.040 -1.046 0.113
C -0.826 0.066 -0.802
C -1.925 1.091 -0.743
N -2.918 0.933 0.034
O -3.833 1.988 -0.103
C -0.676 -0.397 -2.242
C 0.063 -1.675 -2.542
C 0.657 -1.828 -3.926
C -0.479 -1.398 -4.861
N -1.702 -1.770 -4.137
C -1.421 -1.617 -2.726
N -0.240 0.334 1.970
H 1.927 3.951 1.390
H 3.263 3.160 0.505
H 3.398 3.481 2.257
H 0.152 -0.753 4.411
H -0.156 1.832 4.887
H 1.796 -1.524 3.250
H 2.839 -0.427 2.359
H 1.386 -2.349 1.015
H 1.583 -0.735 0.320
H -0.732 -1.748 1.999
H -2.025 -1.101 0.334
H 0.092 0.581 -0.506
H -1.873 1.958 -1.398
H -4.512 1.760 0.537
H -0.555 0.415 -2.951
H 0.475 -2.223 -1.708
H 0.905 -2.877 -4.091
H 1.558 -1.236 -4.087
H -0.414 -0.320 -5.045
H -0.441 -1.901 -5.826
H -2.484 -1.199 -4.427
H -2.083 -2.132 -2.046
H -1.104 0.624 2.411

COC(=O)[C@]1(NO)CC[C@H](N[C@@H](/C=N/O)[C@@H]2[C@H]3CCN[C@H]32)N1, C13H23N5O4:

Vibrational wavenumbers, cm⁻¹: 11, 30, 36, 40, 49, 59, 65, 92, 117, 121, 139, 160, 170, 205, 212, 227, 245, 260, 280, 294, 306, 320, 342, 351, 369, 373, 402, 410, 465, 524, 533, 554, 572, 591, 629, 648, 670, 702, 744, 797, 806, 828, 845, 856, 868, 882, 893, 904, 920, 927, 949, 955, 968, 982, 993, 1010, 1020, 1032, 1036, 1055, 1073, 1082, 1102, 1116, 1119, 1136, 1162, 1171, 1184, 1186, 1191, 1201, 1212, 1217, 1219, 1237, 1239, 1252, 1269, 1290, 1306, 1308, 1315, 1322, 1332, 1335, 1342, 1360, 1367, 1390, 1409, 1433, 1437, 1447, 1471, 1475, 1484, 1493, 1496, 1499, 1500, 1508, 1512, 1537, 1696, 1797, 2984, 3004, 3046, 3057, 3058, 3064, 3064, 3090, 3106, 3110, 3128, 3141, 3146, 3152, 3179, 3182, 3203, 3465, 3502, 3528, 3558, 3826, 3840
Zero-point energy: 1001.9 kJ/mol
Entropy at 298.15 K (vibrations below 60 cm^-1 counted as 60): 658.7 J/(mol K)
Rotational constants (GHz): 0.514, 0.131, 0.122

45
COC(=O)[C@]1(NO)CC[C@H](N[C@@H](/C=N/O)[C@@H]2[C@H]3CCN[C@H]32)N1
C -4.071 3.559 -0.736
O -3.062 2.865 -1.479
C -3.166 1.532 -1.426
O -4.044 0.951 -0.843
C -1.993 0.828 -2.113
N -1.557 1.621 -3.262
O -2.641 1.632 -4.206
C -2.337 -0.641 -2.431
C -1.578 -1.441 -1.379
C -0.343 -0.596 -1.108
N 0.285 -0.945 0.142
C 1.572 -0.304 0.397
C 1.447 1.160 0.718
N 1.926 2.021 -0.087
O 1.692 3.325 0.379
C 2.322 -0.994 1.518
C 2.301 -2.497 1.627
C 3.461 -3.161 2.337
C 3.629 -2.331 3.614
N 2.271 -1.859 3.919
C 1.592 -1.675 2.656
N -0.903 0.762 -1.153
H -4.036 3.266 0.309
H -3.842 4.612 -0.849
H -5.056 3.332 -1.136
H -0.839 1.078 -3.735
H -2.867 2.564 -4.239
H -1.967 -0.866 -3.432
H -3.406 -0.820 -2.416
H -1.321 -2.449 -1.695
H -2.162 -1.502 -0.459
H 0.411 -0.757 -1.889
H -0.367 -0.746 0.893
H 2.156 -0.386 -0.523
H 0.937 1.469 1.629
H 2.094 3.866 -0.305
H 3.250 -0.496 1.774
H 1.729 -3.037 0.889
H 3.184 -4.185 2.586
H 4.378 -3.188 1.750
H 4.325 -1.507 3.429
H 4.021 -2.914 4.446
H 2.295 -1.006 4.463
H 0.514 -1.650 2.706
H -0.235 1.510 -1.281

COC(=O)[C@]1(NO)O[C@]2(C)OCO[C@@H](C(=O)O)[C@@H]21, C9H13NO8:

Vibrational wavenumbers, cm⁻¹: 46, 66, 70, 87, 91, 121, 137, 144, 158, 202, 215, 223, 255, 263, 273, 307, 319, 345, 353, 396, 408, 442, 477, 529, 551, 603, 618, 635, 702, 707, 738, 755, 808, 826, 870, 896, 906, 921, 932, 954, 988, 1007, 1035, 1065, 1117, 1124, 1160, 1172, 1177, 1184, 1201, 1207, 1225, 1241, 1259, 1290, 1300, 1329, 1339, 1362, 1382, 1386, 1400, 1434, 1456, 1478, 1491, 1497, 1497, 1506, 1507, 1553, 1808, 1844, 3060, 3068, 3082, 3086, 3144, 3147, 3153, 3166, 3167, 3186, 3470, 3704, 3824
Zero-point energy: 631.8 kJ/mol
Entropy at 298.15 K (vibrations below 60 cm^-1 counted as 60): 552.5 J/(mol K)
Rotational constants (GHz): 0.567, 0.422, 0.337

31
COC(=O)[C@]1(NO)O[C@]2(C)OCO[C@@H](C(=O)O)[C@@H]21
C -2.905 -2.175 0.917
O -2.120 -1.323 0.070
C -0.867 -1.742 -0.113
O -0.406 -2.757 0.332
C -0.086 -0.762 -0.991
N -0.591 -0.959 -2.322
O 0.111 -0.102 -3.225
O 1.333 -0.951 -0.854
C 1.541 0.411 -0.443
C 2.503 1.160 -1.311
O 2.011 0.498 0.884
C 1.256 -0.249 1.783
O -0.109 0.205 1.870
C -0.526 1.074 0.823
C -0.168 2.528 1.145
O -0.140 3.394 0.316
O 0.055 2.762 2.442
C 0.035 0.698 -0.528
H -3.880 -1.708 0.974
H -2.977 -3.169 0.484
H -2.446 -2.241 1.900
H -0.320 -1.895 -2.612
H -0.603 0.357 -3.673
H 2.560 2.196 -0.983
H 2.166 1.116 -2.342
H 3.486 0.702 -1.228
H 1.708 -0.111 2.761
H 1.238 -1.300 1.500
H -1.615 1.013 0.812
H 0.009 1.904 2.889
H -0.253 1.428 -1.276